**Conformers, calculated (gas phase, atoms numbered as in the SMILES, hydrogens last, machine-learned potential, ±0.1 kcal/mol)**

C1C[C@@H]2CC[C@@H]3CCSCC[C@]23C1:

conformer: shape; energy above the lowest (kcal/mol)
1: differs in other angles; 0.00
2: differs in other angles; 1.56
3: differs in other angles; 3.08

C1C[C@@H]2CC[C@H]3CCSCC[C@@]23C1:

1: differs in other angles; 0.00
2: differs in other angles; 1.58
3: differs in other angles; 3.00

C1C[C@@H]2CC[C@@H]3CNC[C@@H]3[C@H]2C1:

conformer: shape | energy above the lowest (kcal/mol)
1: C2 on C3 equatorial; C7 on C6 axial; C9 on C10 equatorial; C12 on C11 equatorial | 0.00
2: differs in other angles | 2.38